## Bond dissociation enthalpies, calculated (gas phase, 298.15 K, some bonds left out, ±2 kJ/mol)

### CS(=O)BCc1cccs1

bond: radicals formed; bond dissociation enthalpy (kJ/mol)
C-S: [CH3] + O=[S]BCc1cccs1; 211
B-S: C[S]=O + [BH]Cc1cccs1; 294
C-H: CS(=O)B[CH]c1cccs1 + [H]; 343
C-B: [BH]S(C)=O + [CH2]c1cccs1; 385
C-C: [CH2]BS(C)=O + [c]1cccs1; 420
B-H: CS(=O)[B]Cc1cccs1 + [H]; 438
C-H: CS(=O)BCc1[c]ccs1 + [H]; 483
C-H: CS(=O)BCc1c[c]cs1 + [H]; 485
C-H: CS(=O)BCc1cc[c]s1 + [H]; 491

### CS(=O)CBS

C-S: C[S]=O + [CH2]BS; 204
C-S: [CH3] + O=[S]CBS; 230
S-H: CS(=O)CB[S] + [H]; 349
C-H: CS(=O)[CH]BS + [H]; 379
C-H: [CH2]S(=O)CBS + [H]; 423
B-H: CS(=O)C[B]S + [H]; 429
C-B: [CH2]S(C)=O + [BH]S; 432
B-S: [BH]CS(C)=O + [SH]; 474

### CS(=O)CBc1ccc(C#N)cc1

C-S: C[S]=O + [CH2]Bc1ccc(C#N)cc1; 195
C-S: [CH3] + N#Cc1ccc(BC[S]=O)cc1; 224
C-H: CS(=O)[CH]Bc1ccc(C#N)cc1 + [H]; 369
B-H: CS(=O)C[B]c1ccc(C#N)cc1 + [H]; 433
C-B: [CH2]S(C)=O + [BH]c1ccc(C#N)cc1; 438
C-H: CS(=O)CBc1[c]cc(C#N)cc1 + [H]; 470
C-H: CS(=O)CBc1c[c]c(C#N)cc1 + [H]; 478
C-B: [BH]CS(C)=O + N#Cc1cc[c]cc1; 496
C-C: CS(=O)CBc1cc[c]cc1 + [C]#N; 552